## Bonds broken and formed, computed (gas phase, 298.15 K, bond dissociation enthalpies in kJ/mol, from a machine-learned potential, ±2 kJ/mol)

CSc1cc2cccc(C)c2[nH]1 + ammonia, N -> methylamine, CN + Cc1cccc2cc(S)[nH]c12
Broken: C-S in CSc1cc2cccc(C)c2[nH]1 245.1, N-H in ammonia, N 448.6
Formed: C-N in methylamine, CN 352.4, S-H in Cc1cccc2cc(S)[nH]c12 300.3
ΔH = 693.7 - 652.7 = 41.0 kJ/mol